Calculated bond strengths (gas phase, 298.15 K, from a machine-learned potential, ±0.6 kcal/mol):

Nc1ccc(CC(=O)C(=O)CF)cc1

| bond | radicals formed | bond dissociation enthalpy (kcal/mol) |
| --- | --- | --- |
| C-N | amino radical ([NH2]) + O=C(CF)C(=O)Cc1cc[c]cc1 | 104.7 |
| C-C | Nc1cc[c]cc1 + [CH2]C(=O)C(=O)CF | 96.9 |
| C-C | [CH2]c1ccc(N)cc1 + O=[C]C(=O)CF | 70.9 |
| C-C | Nc1ccc(C[C]=O)cc1 + O=[C]CF | 74.0 |
| C-C | Nc1ccc(CC(=O)[C]=O)cc1 + [CH2]F | 80.7 |
| C-F | [CH2]C(=O)C(=O)Cc1ccc(N)cc1 + fluorine atom ([F]) | 101.1 |
| N-H | [NH]c1ccc(CC(=O)C(=O)CF)cc1 + hydrogen atom ([H]) | 91.2 |
| C-H | Nc1[c]cc(CC(=O)C(=O)CF)cc1 + hydrogen atom ([H]) | 113.4 |
| C-H | Nc1c[c]c(CC(=O)C(=O)CF)cc1 + hydrogen atom ([H]) | 113.0 |
| C-H | Nc1ccc([CH]C(=O)C(=O)CF)cc1 + hydrogen atom ([H]) | 78.3 |
| C-H | Nc1ccc(CC(=O)C(=O)[CH]F)cc1 + hydrogen atom ([H]) | 89.3 |

O=C(CC1CCC1)C(=O)C[N+](=O)[O-]

| bond | radicals formed | bond dissociation enthalpy (kcal/mol) |
| --- | --- | --- |
| C-C | O=[C]C(=O)C[N+](=O)[O-] + [CH2]C1CCC1 | 83.7 |
| C-C | [CH2]C(=O)C(=O)C[N+](=O)[O-] + [CH]1CCC1 | 84.4 |
| C-C | O=[C]CC1CCC1 + O=[C]C[N+](=O)[O-] | 75.2 |
| C-C | O=[C]C(=O)CC1CCC1 + [CH2][N+](=O)[O-] | 79.6 |
| C-H | O=C([CH]C1CCC1)C(=O)C[N+](=O)[O-] + hydrogen atom ([H]) | 89.3 |
| C-H | O=C(C[C]1CCC1)C(=O)C[N+](=O)[O-] + hydrogen atom ([H]) | 98.9 |
| C-H | O=C(CC1[CH]CC1)C(=O)C[N+](=O)[O-] + hydrogen atom ([H]) | 100.8 |
| C-H | O=C(CC1C[CH]C1)C(=O)C[N+](=O)[O-] + hydrogen atom ([H]) | 100.2 |
| C-H | O=C([CH][N+](=O)[O-])C(=O)CC1CCC1 + hydrogen atom ([H]) | 97.4 |
| C-N | [CH2]C(=O)C(=O)CC1CCC1 + O=[N+][O-] | 49.6 |

O=C(CCCO)C(=O)Cc1ccco1

| bond | radicals formed | bond dissociation enthalpy (kcal/mol) |
| --- | --- | --- |
| C-C | O=[C]C(=O)Cc1ccco1 + [CH2]CCO | 87.6 |
| C-C | [CH2]C(=O)C(=O)Cc1ccco1 + [CH2]CO | 86.4 |
| C-C | [CH2]CC(=O)C(=O)Cc1ccco1 + [CH2]O | 89.8 |
| C-O | [CH2]CCC(=O)C(=O)Cc1ccco1 + hydroxyl radical ([OH]) | 98.0 |
| C-C | O=[C]CCCO + O=[C]Cc1ccco1 | 77.2 |
| C-C | O=[C]C(=O)CCCO + [CH2]c1ccco1 | 69.9 |
| C-C | [CH2]C(=O)C(=O)CCCO + [c]1ccco1 | 106.7 |
| C-H | O=C([CH]CCO)C(=O)Cc1ccco1 + hydrogen atom ([H]) | 93.3 |
| C-H | O=C(C[CH]CO)C(=O)Cc1ccco1 + hydrogen atom ([H]) | 100.6 |
| C-H | O=C(CC[CH]O)C(=O)Cc1ccco1 + hydrogen atom ([H]) | 96.4 |
| O-H | [O]CCCC(=O)C(=O)Cc1ccco1 + hydrogen atom ([H]) | 107.1 |
| C-H | O=C([CH]c1ccco1)C(=O)CCCO + hydrogen atom ([H]) | 78.9 |
| C-H | O=C(CCCO)C(=O)Cc1[c]cco1 + hydrogen atom ([H]) | 120.2 |
| C-H | O=C(CCCO)C(=O)Cc1c[c]co1 + hydrogen atom ([H]) | 120.1 |
| C-H | O=C(CCCO)C(=O)Cc1cc[c]o1 + hydrogen atom ([H]) | 120.0 |

O=C(CCl)C(=O)CC(F)F

| bond | radicals formed | bond dissociation enthalpy (kcal/mol) |
| --- | --- | --- |
| C-C | O=[C]C(=O)CC(F)F + [CH2]Cl | 79.0 |
| C-Cl | [CH2]C(=O)C(=O)CC(F)F + chlorine atom ([Cl]) | 72.7 |
| C-C | O=[C]CCl + O=[C]CC(F)F | 72.8 |
| C-C | O=[C]C(=O)CCl + [CH2]C(F)F | 82.1 |
| C-C | [CH2]C(=O)C(=O)CCl + F[CH]F | 86.0 |
| C-F | O=C(CCl)C(=O)C[CH]F + fluorine atom ([F]) | 119.8 |
| C-H | O=C([CH]Cl)C(=O)CC(F)F + hydrogen atom ([H]) | 87.5 |
| C-H | O=C([CH]C(F)F)C(=O)CCl + hydrogen atom ([H]) | 95.0 |
| C-H | O=C(CCl)C(=O)C[C](F)F + hydrogen atom ([H]) | 102.3 |

O=C(CCl)C(=O)Cc1ccncc1

| bond | radicals formed | bond dissociation enthalpy (kcal/mol) |
| --- | --- | --- |
| C-C | O=[C]C(=O)Cc1ccncc1 + [CH2]Cl | 79.1 |
| C-Cl | [CH2]C(=O)C(=O)Cc1ccncc1 + chlorine atom ([Cl]) | 73.4 |
| C-C | O=[C]CCl + O=[C]Cc1ccncc1 | 73.2 |
| C-C | O=[C]C(=O)CCl + [CH2]c1ccncc1 | 70.6 |
| C-C | [CH2]C(=O)C(=O)CCl + [c]1ccncc1 | 94.9 |
| C-H | O=C([CH]Cl)C(=O)Cc1ccncc1 + hydrogen atom ([H]) | 87.9 |
| C-H | O=C([CH]c1ccncc1)C(=O)CCl + hydrogen atom ([H]) | 84.0 |
| C-H | O=C(CCl)C(=O)Cc1[c]cncc1 + hydrogen atom ([H]) | 113.7 |
| C-H | O=C(CCl)C(=O)Cc1c[c]ncc1 + hydrogen atom ([H]) | 107.6 |

O=C(CF)C(=O)CCc1ccccc1

| bond | radicals formed | bond dissociation enthalpy (kcal/mol) |
| --- | --- | --- |
| C-C | O=[C]C(=O)CCc1ccccc1 + [CH2]F | 81.3 |
| C-F | [CH2]C(=O)C(=O)CCc1ccccc1 + fluorine atom ([F]) | 101.0 |
| C-C | O=[C]CF + O=[C]CCc1ccccc1 | 73.0 |
| C-C | O=[C]C(=O)CF + [CH2]Cc1ccccc1 | 84.1 |
| C-C | [CH2]C(=O)C(=O)CF + benzyl radical ([CH2]c1ccccc1) | 70.6 |
| C-C | [CH2]CC(=O)C(=O)CF + phenyl radical ([c]1ccccc1) | 103.0 |
| C-H | O=C([CH]F)C(=O)CCc1ccccc1 + hydrogen atom ([H]) | 89.3 |
| C-H | O=C([CH]Cc1ccccc1)C(=O)CF + hydrogen atom ([H]) | 89.6 |
| C-H | O=C(CF)C(=O)C[CH]c1ccccc1 + hydrogen atom ([H]) | 87.6 |
| C-H | O=C(CF)C(=O)CCc1[c]cccc1 + hydrogen atom ([H]) | 112.8 |
| C-H | O=C(CF)C(=O)CCc1c[c]ccc1 + hydrogen atom ([H]) | 112.9 |
| C-H | O=C(CF)C(=O)CCc1cc[c]cc1 + hydrogen atom ([H]) | 113.0 |